Bond dissociation enthalpy by substituent, computed (gas phase, 298.15 K, ±0.5 kcal/mol)

| substituent | molecule | product | bond dissociation enthalpy (kcal/mol) |
| --- | --- | --- | --- |
| fluoro | FC1CCCO1 | FC1[CH]CCO1 + [H] | 99.7 |
| 2-hydroxyethyl | OCCC1CCCO1 | OCCC1[CH]CCO1 + [H] | 98.4 |
| 2-thienyl | c1csc(C2CCCO2)c1 | [CH]1CCOC1c1cccs1 + [H] | 98.4 |
| methylthio | CSC1CCCO1 | CSC1[CH]CCO1 + [H] | 97.6 |
| formyl | O=CC1CCCO1 | O=CC1[CH]CCO1 + [H] | 98.2 |
| chloromethyl | ClCC1CCCO1 | ClCC1[CH]CCO1 + [H] | 98.8 |
| phenyl | c1ccc(C2CCCO2)cc1 | [CH]1CCOC1c1ccccc1 + [H] | 98.6 |
| 4-cyanophenyl | N#Cc1ccc(C2CCCO2)cc1 | N#Cc1ccc(C2[CH]CCO2)cc1 + [H] | 98.9 |

| substituent | molecule | product | bond dissociation enthalpy (kcal/mol) |
| --- | --- | --- | --- |
| methylthio | CSNC(=S)NC(=O)O | CSN[C]=S + [NH]C(=O)O | 98.6 |
| oxiranyl | O=C(O)NC(=S)NC1CO1 | [NH]C(=O)O + S=[C]NC1CO1 | 100.6 |
| phenyl | O=C(O)NC(=S)Nc1ccccc1 | [NH]C(=O)O + S=[C]Nc1ccccc1 | 97.9 |
| 4-chlorophenyl | O=C(O)NC(=S)Nc1ccc(Cl)cc1 | [NH]C(=O)O + S=[C]Nc1ccc(Cl)cc1 | 98.3 |
| H | NC(=S)NC(=O)O | N[C]=S + [NH]C(=O)O | 101.5 |
| aminomethyl | NCNC(=S)NC(=O)O | NCN[C]=S + [NH]C(=O)O | 101.0 |

| substituent | molecule | product | bond dissociation enthalpy (kcal/mol) |
| --- | --- | --- | --- |
| isopropyl | CC(C)CCC(C)CO | [CH2]CC(C)C + C[CH]CO | 87.3 |
| benzyl | CC(CO)CCCc1ccccc1 | C[CH]CO + [CH2]CCc1ccccc1 | 88.0 |
| mercapto | CC(CO)CCS | C[CH]CO + [CH2]CS | 87.0 |
| amino | CC(CO)CCN | C[CH]CO + [CH2]CN | 90.7 |
| acetamido | CC(=O)NCCC(C)CO | [CH2]CNC(C)=O + C[CH]CO | 89.6 |
| methylsulfonyl | CC(CO)CCS(C)(=O)=O | C[CH]CO + [CH2]CS(C)(=O)=O | 89.2 |
| methyl | CCCC(C)CO | [CH2]CC + C[CH]CO | 87.4 |
| hydroxymethyl | CC(CO)CCCO | C[CH]CO + [CH2]CCO | 88.2 |